## Conformers (calculated, isolated molecules, atoms numbered as in the SMILES, hydrogens last, ±0.4 kJ/mol)

### C=CCCC(=O)/C=C\C(=O)O

| conformer | shape | energy above the lowest (kJ/mol) |
| --- | --- | --- |
| 1 | C1-C2-C3-C4 116°; C2-C3-C4-C5 179°; C3-C4-C5-O6 -3°; C4-C5-C7-C8 -179°; C7-C8-C9-O10 179°; hydrogen bond O11-H···O6 1.63 Å | 0.00 |
| 2 | C1-C2-C3-C4 0°; C2-C3-C4-C5 -180°; C3-C4-C5-O6 0°; C4-C5-C7-C8 -180°; C7-C8-C9-O10 180°; hydrogen bond O11-H···O6 1.63 Å | 0.54 |
| 3 | C1-C2-C3-C4 -111°; C2-C3-C4-C5 74°; C3-C4-C5-O6 17°; C4-C5-C7-C8 176°; C7-C8-C9-O10 -176°; hydrogen bond O11-H···O6 1.63 Å | 1.46 |
| 4 | C1-C2-C3-C4 117°; C2-C3-C4-C5 -58°; C3-C4-C5-O6 114°; C4-C5-C7-C8 163°; C7-C8-C9-O10 -167°; hydrogen bond O11-H···O6 1.64 Å | 2.26 |
| 5 | C1-C2-C3-C4 117°; C2-C3-C4-C5 178°; C3-C4-C5-O6 14°; C4-C5-C7-C8 83°; C7-C8-C9-O10 -2° | 3.38 |

### Nc1ccc(/N=C/C2CCCC2)c([N+](=O)[O-])c1

| conformer | shape | energy above the lowest (kJ/mol) |
| --- | --- | --- |
| 1 | H18-N1-C2-C3 156°; C4-C5-N6-C7 52°; N6-C7-C8-C9 -116°; C5-C13-N14-O15 -144° | 0.00 |
| 2 | H18-N1-C2-C3 -27°; C4-C5-N6-C7 -56°; N6-C7-C8-C9 117°; C5-C13-N14-O15 -38° | 3.64 |
| 3 | H18-N1-C2-C3 -157°; C4-C5-N6-C7 -56°; N6-C7-C8-C9 119°; C5-C13-N14-O15 145° | 3.86 |